Computed conformers (isolated molecules, atoms numbered as in the SMILES, hydrogens last, machine-learned potential, ±0.4 kJ/mol)

C1C[C@H]2SCNC[C@H]2OCS1:

{"conformer": "1", "shape": "C2 on C3 axial; O9 on C8 equatorial", "delta_e_kj_per_mol": 0.00}
{"conformer": "2", "shape": "C2 on C3 equatorial; O9 on C8 axial", "delta_e_kj_per_mol": 0.75}
{"conformer": "3", "shape": "differs in other angles", "delta_e_kj_per_mol": 4.95}
{"conformer": "4", "shape": "differs in other angles", "delta_e_kj_per_mol": 8.26}
{"conformer": "5", "shape": "differs in other angles", "delta_e_kj_per_mol": 11.84}

C1C[C@H]2SCNC[C@@H]2OCS1:

{"conformer": "1", "shape": "C2 on C3 equatorial; O9 on C8 equatorial", "delta_e_kj_per_mol": 0.00}
{"conformer": "2", "shape": "C2 on C3 equatorial; O9 on C8 equatorial", "delta_e_kj_per_mol": 0.65}
{"conformer": "3", "shape": "differs in other angles", "delta_e_kj_per_mol": 5.42}
{"conformer": "4", "shape": "differs in other angles", "delta_e_kj_per_mol": 8.22}
{"conformer": "5", "shape": "differs in other angles", "delta_e_kj_per_mol": 19.36}

C[C@H]1OC[C@]1(F)/N=N/c1[nH]nnc1C(F)(F)F:

{"conformer": "1", "shape": "C4-C5-N7-N8 -46°; N7-N8-C9-N10 -1°; N12-C13-C14-F15 -1°", "delta_e_kj_per_mol": 0.00}
{"conformer": "2", "shape": "C4-C5-N7-N8 137°; N7-N8-C9-N10 1°; N12-C13-C14-F15 -107°", "delta_e_kj_per_mol": 4.44}
{"conformer": "3", "shape": "C4-C5-N7-N8 135°; N7-N8-C9-N10 0°; N12-C13-C14-F15 -14°", "delta_e_kj_per_mol": 4.46}
{"conformer": "4", "shape": "C4-C5-N7-N8 133°; N7-N8-C9-N10 -180°; N12-C13-C14-F15 -1°", "delta_e_kj_per_mol": 6.17}
{"conformer": "5", "shape": "C4-C5-N7-N8 -42°; N7-N8-C9-N10 178°; N12-C13-C14-F15 -118°", "delta_e_kj_per_mol": 8.19}

C[C@H]1OC[C@@]1(F)/N=N/c1[nH]nnc1C(F)(F)F:

{"conformer": "1", "shape": "C4-C5-N7-N8 -138°; N7-N8-C9-N10 -2°; N12-C13-C14-F15 10°", "delta_e_kj_per_mol": 0.00}
{"conformer": "2", "shape": "C4-C5-N7-N8 -137°; N7-N8-C9-N10 0°; N12-C13-C14-F15 -14°", "delta_e_kj_per_mol": 0.04}
{"conformer": "3", "shape": "C4-C5-N7-N8 -133°; N7-N8-C9-N10 180°; N12-C13-C14-F15 -120°", "delta_e_kj_per_mol": 0.13}
{"conformer": "4", "shape": "C4-C5-N7-N8 20°; N7-N8-C9-N10 176°; N12-C13-C14-F15 -118°", "delta_e_kj_per_mol": 2.82}

CCO/C(=C\c1nnno1)c1nc(CN)co1:

{"conformer": "1", "shape": "C1-C2-O3-C4 -63°; C2-O3-C4-C5 132°; C4-C5-C6-N7 178°; O3-C4-C11-N12 -11°; N12-C13-C14-N15 -60°", "delta_e_kj_per_mol": 0.00}
{"conformer": "2", "shape": "C1-C2-O3-C4 -174°; C2-O3-C4-C5 -114°; C4-C5-C6-N7 -175°; O3-C4-C11-N12 -170°; N12-C13-C14-N15 59°", "delta_e_kj_per_mol": 2.82}
{"conformer": "3", "shape": "C1-C2-O3-C4 -178°; C2-O3-C4-C5 -119°; C4-C5-C6-N7 -175°; O3-C4-C11-N12 7°; N12-C13-C14-N15 -58°", "delta_e_kj_per_mol": 3.00}
{"conformer": "4", "shape": "C1-C2-O3-C4 -61°; C2-O3-C4-C5 132°; C4-C5-C6-N7 178°; O3-C4-C11-N12 -10°; N12-C13-C14-N15 -63°", "delta_e_kj_per_mol": 3.11}
{"conformer": "5", "shape": "C1-C2-O3-C4 179°; C2-O3-C4-C5 110°; C4-C5-C6-N7 175°; O3-C4-C11-N12 175°; N12-C13-C14-N15 62°", "delta_e_kj_per_mol": 5.59}

C=CCCC[C@H](Br)OC:

{"conformer": "1", "shape": "C1-C2-C3-C4 -121°; C2-C3-C4-C5 57°; C3-C4-C5-C6 57°; C4-C5-C6-Br7 -180°; C5-C6-O8-C9 -170°", "delta_e_kj_per_mol": 0.00}
{"conformer": "2", "shape": "C1-C2-C3-C4 -119°; C2-C3-C4-C5 65°; C3-C4-C5-C6 179°; C4-C5-C6-Br7 68°; C5-C6-O8-C9 -169°", "delta_e_kj_per_mol": 0.24}
{"conformer": "3", "shape": "C1-C2-C3-C4 118°; C2-C3-C4-C5 179°; C3-C4-C5-C6 179°; C4-C5-C6-Br7 -174°; C5-C6-O8-C9 -170°", "delta_e_kj_per_mol": 0.48}
{"conformer": "4", "shape": "C1-C2-C3-C4 -118°; C2-C3-C4-C5 -177°; C3-C4-C5-C6 179°; C4-C5-C6-Br7 -173°; C5-C6-O8-C9 -169°", "delta_e_kj_per_mol": 0.84}
{"conformer": "5", "shape": "C1-C2-C3-C4 130°; C2-C3-C4-C5 -77°; C3-C4-C5-C6 64°; C4-C5-C6-Br7 177°; C5-C6-O8-C9 -169°", "delta_e_kj_per_mol": 2.28}